Bonds broken and formed (computed, gas phase, 298.15 K, bond dissociation enthalpies in kJ/mol, from a machine-learned potential, ±3 kJ/mol)

CC(Cc1ccco1)OC(=O)CCCl + [H][H] -> CCOC(=O)CCCl + Cc1ccco1: ΔH -26 kJ/mol
  broken: C-C in CC(Cc1ccco1)OC(=O)CCCl 313, H-H in [H][H] 435
  formed: C-H in CCOC(=O)CCCl 410, C-H in Cc1ccco1 364

CC(Cc1ccncc1)OC(=O)CC(C)(C)C + ClCl -> CC(Cc1ccncc1)OC(=O)CCl + CC(C)(C)Cl: ΔH -85 kJ/mol
  broken: C-C in CC(Cc1ccncc1)OC(=O)CC(C)(C)C 348, Cl-Cl in ClCl 242
  formed: C-Cl in CC(Cc1ccncc1)OC(=O)CCl 318, C-Cl in CC(C)(C)Cl 357